**Calculated bonds broken and formed (gas phase, 298.15 K, bond dissociation enthalpies in kJ/mol, machine-learned potential, ±2 kJ/mol)**

CC(=O)c1c[nH]c(C(C)=O)n1 + ClCl → CC(=O)c1c[nH]c(Cl)n1 + CC(=O)Cl: ΔH -78.3 kJ/mol
  broken: C-C in CC(=O)c1c[nH]c(C(C)=O)n1 445.5, Cl-Cl in ClCl 242.0
  formed: C-Cl in CC(=O)c1c[nH]c(Cl)n1 413.4, C-Cl in CC(=O)Cl 352.4

CCCC=CC(N)=O + Br → NC(=O)C=CBr + CCC: ΔH 31.6 kJ/mol
  broken: C-C in CCCC=CC(N)=O 424.7, Br-H in Br 364.7
  formed: C-Br in NC(=O)C=CBr 333.7, C-H in CCC 424.1

NC(=O)CO[SiH3] + C → CO[SiH3] + CC(N)=O: ΔH 24.6 kJ/mol
  broken: O-C in NC(=O)CO[SiH3] 392.0, C-H in C 438.0
  formed: O-C in CO[SiH3] 393.2, C-H in CC(N)=O 412.2